Computed positions (Å) and forces (eV/Å, ±0.009), distorted molecules. Atoms in the order of the SMILES, hydrogens last

## C=C[C@@H](OC)O/C=C\C(F)F

Energy above the relaxed shape: 1.223 eV

Positions:
C1 2.678 -0.473 1.432
C2 1.750 0.431 1.259
C3 1.100 0.678 -0.005
O4 1.560 -0.227 -1.018
C5 1.093 0.143 -2.324
O6 -0.372 0.725 0.093
C7 -0.867 -0.565 0.434
C8 -2.088 -0.854 0.541
C9 -3.154 0.298 0.389
F10 -3.912 0.459 1.520
F11 -4.050 -0.150 -0.545
H12 3.107 -0.670 2.370
H13 3.097 -1.052 0.603
H14 1.343 1.018 2.099
H15 1.250 1.704 -0.400
H16 1.590 -0.589 -3.030
H17 0.041 0.075 -2.478
H18 1.379 1.200 -2.504
H19 -0.072 -1.420 0.585
H20 -2.536 -1.804 0.894
H21 -2.822 1.166 0.119

Forces:
C1 1.137 -1.079 -0.943
C2 -0.932 0.626 1.477
C3 -1.033 1.046 -3.249
O4 -1.162 0.653 0.805
C5 1.816 -0.225 -0.421
O6 0.491 -2.508 0.577
C7 6.667 -0.379 -0.339
C8 -6.637 1.124 1.141
C9 -1.780 -7.003 1.563
F10 0.611 -0.076 0.003
F11 0.010 0.254 -0.285
H12 0.379 -0.031 1.100
H13 -0.404 0.273 0.215
H14 0.314 -0.353 -0.463
H15 0.262 -0.358 0.417
H16 -0.435 1.149 0.764
H17 -0.935 -0.248 0.365
H18 0.067 -0.646 -0.246
H19 -1.358 2.104 -0.399
H20 0.755 0.678 -0.513
H21 2.165 4.997 -1.568

## O=C(O)C[C@@H](O)CC(=O)CCO

Energy above the relaxed shape: 1.921 eV

Positions:
O1 2.379 -1.718 -1.244
C2 2.784 -0.651 -1.631
O3 3.667 -0.537 -2.641
C4 2.406 0.692 -1.078
C5 1.394 0.622 0.047
O6 1.325 1.932 0.582
C7 0.005 0.443 -0.283
C8 -0.981 0.044 0.684
O9 -0.759 0.496 1.793
C10 -2.288 -0.638 0.362
C11 -3.232 -0.690 1.549
O12 -3.617 0.600 1.978
H13 3.872 -1.437 -2.925
H14 3.313 1.173 -0.713
H15 2.036 1.316 -1.893
H16 1.755 -0.078 0.807
H17 0.736 1.872 1.342
H18 0.106 -0.814 -0.931
H19 -0.368 0.866 -1.163
H20 -2.751 -0.102 -0.471
H21 -2.064 -1.644 -0.003
H22 -2.766 -1.249 2.363
H23 -4.146 -1.208 1.265
H24 -2.828 1.002 2.352

Forces:
O1 0.009 0.004 0.025
C2 -0.007 -0.049 -0.020
O3 0.000 0.046 0.018
C4 -0.337 -0.132 -0.240
C5 0.907 1.589 1.249
O6 1.284 1.344 0.832
C7 -0.176 -8.004 -4.842
C8 -0.526 1.780 1.177
O9 -0.409 -0.471 1.648
C10 0.299 -0.253 -0.318
C11 0.091 0.064 0.036
O12 -0.012 -0.011 -0.005
H13 -0.005 -0.013 -0.011
H14 -0.060 0.014 0.089
H15 0.019 -0.002 0.007
H16 -0.206 -0.117 -0.099
H17 0.023 0.008 0.054
H18 -0.393 2.734 1.430
H19 -0.504 1.468 -1.048
H20 0.041 0.011 0.009
H21 -0.066 -0.010 0.002
H22 0.002 -0.006 0.017
H23 0.020 0.004 -0.028
H24 0.007 0.001 0.015